**Geometry and vibrations, computed (gas phase, Å, at the energy minimum)**

CC(=O)/C=C/C=C/C=C/C#N, C9H9NO:

20
CC(=O)/C=C/C=C/C=C/C#N
C -1.751 0.614 3.372
C -2.597 -0.024 2.299
O -3.759 -0.324 2.502
C -2.000 -0.291 0.974
C -0.729 -0.007 0.638
C -0.178 -0.284 -0.667
C 1.097 -0.002 -1.008
C 1.634 -0.284 -2.315
C 2.905 -0.006 -2.663
C 3.413 -0.297 -3.963
N 3.839 -0.529 -5.015
H -1.373 1.580 3.040
H -2.359 0.746 4.261
H -0.894 -0.016 3.607
H -2.672 -0.751 0.259
H -0.067 0.452 1.363
H -0.834 -0.743 -1.398
H 1.758 0.456 -0.280
H 0.975 -0.741 -3.043
H 3.591 0.452 -1.963

Frequencies (harmonic, cm-1): 41, 53, 71, 129, 141, 145, 169, 237, 253, 262, 334, 379, 462, 499, 532, 565, 572, 619, 806, 830, 855, 905, 954, 994, 1005, 1017, 1032, 1048, 1167, 1176, 1218, 1275, 1280, 1320, 1323, 1331, 1361, 1399, 1479, 1489, 1620, 1667, 1672, 1731, 2270, 3048, 3119, 3152, 3157, 3166, 3168, 3175, 3176, 3192
Zero-point energy: 97.3 kcal/mol
Entropy at 298.15 K (vibrations below 60 cm^-1 counted as 60): 453.2 J/(mol K)
Rotational constants (GHz): 6.698, 0.263, 0.253

CSc1cccc(C(=O)NCS(C)(=O)=O)c1, C10H13NO3S2:

29
CSc1cccc(C(=O)NCS(C)(=O)=O)c1
C -2.031 -3.851 1.828
S -2.503 -2.553 2.976
C -1.832 -1.116 2.222
C -2.008 0.093 2.908
C -1.506 1.274 2.388
C -0.831 1.278 1.170
C -0.662 0.081 0.482
C 0.064 -0.009 -0.820
O 0.615 -1.032 -1.191
N 0.059 1.123 -1.582
C 0.827 1.210 -2.782
S 2.391 2.052 -2.518
C 3.316 0.928 -1.523
O 2.108 3.223 -1.735
O 3.025 2.171 -3.797
C -1.149 -1.115 1.011
H -0.950 -3.927 1.742
H -2.421 -4.771 2.255
H -2.479 -3.694 0.850
H -2.534 0.098 3.854
H -1.633 2.196 2.936
H -0.413 2.204 0.799
H -0.353 1.964 -1.220
H 1.031 0.213 -3.163
H 0.329 1.810 -3.543
H 3.471 0.009 -2.080
H 4.262 1.425 -1.321
H 2.780 0.738 -0.598
H -0.973 -2.021 0.451

Frequencies (harmonic, cm-1): 21, 29, 39, 53, 70, 109, 133, 173, 187, 208, 212, 253, 266, 272, 319, 339, 358, 403, 422, 434, 458, 475, 493, 532, 569, 664, 692, 700, 724, 752, 756, 786, 814, 856, 907, 924, 961, 970, 976, 990, 995, 1011, 1012, 1086, 1116, 1126, 1172, 1194, 1197, 1244, 1294, 1311, 1330, 1348, 1358, 1363, 1378, 1440, 1451, 1453, 1460, 1477, 1492, 1508, 1555, 1622, 1638, 1731, 3048, 3066, 3082, 3141, 3152, 3159, 3172, 3179, 3183, 3184, 3206, 3223, 3657
Zero-point energy: 140.3 kcal/mol
Entropy at 298.15 K (vibrations below 60 cm^-1 counted as 60): 550.3 J/(mol K)
Rotational constants (GHz): 1.145, 0.173, 0.159